## Electron affinities of radicals (computed, gas phase, 298.15 K, ±0.5 kcal/mol)

radical: anion | electron affinity (kcal/mol)
N#C[CH]CC(N)(C#N)C=O: N#C[CH-]CC(N)(C#N)C=O | 55.7
N#CCCC([NH])(C#N)C=O: N#CCCC([NH-])(C#N)C=O | 67.6